**Bond dissociation enthalpies (computed, gas phase, 298.15 K, ±0.02 eV)**

C=C(C)C(C)OC(C)=O:

bond	radicals formed	bond dissociation enthalpy (eV)
C-H	[CH]=C(C)C(C)OC(C)=O + hydrogen atom ([H])	4.861
C-H	[CH2]C(OC(C)=O)C(=C)C + hydrogen atom ([H])	4.460
C-C	C=[C]C(C)OC(C)=O + methyl radical ([CH3])	4.367
C-O	C=C(C)C(C)[O] + acetyl radical (C[C]=O)	4.347
C-H	[CH2]C(=O)OC(C)C(=C)C + hydrogen atom ([H])	4.269
C-C	C=[C]C + C[CH]OC(C)=O	4.181
C-C	C=C(C)C(C)O[C]=O + methyl radical ([CH3])	4.042
C-H	[CH2]C(=C)C(C)OC(C)=O + hydrogen atom ([H])	3.848
C-H	C=C(C)[C](C)OC(C)=O + hydrogen atom ([H])	3.750
C-O	C=C(C)[CH]C + CC([O])=O	3.311
C-C	C=C(C)[CH]OC(C)=O + methyl radical ([CH3])	3.297

C=C(C)C(CC(C)C)OC(C)=O:

bond	radicals formed	bond dissociation enthalpy (eV)
C-H	[CH]=C(C)C(CC(C)C)OC(C)=O + hydrogen atom ([H])	4.865
C-H	[CH2]C(C)CC(OC(C)=O)C(=C)C + hydrogen atom ([H])	4.418
C-C	C=[C]C(CC(C)C)OC(C)=O + methyl radical ([CH3])	4.372
C-H	C=C(C)C([CH]C(C)C)OC(C)=O + hydrogen atom ([H])	4.352
C-O	C=C(C)C([O])CC(C)C + acetyl radical (C[C]=O)	4.333
C-H	[CH2]C(=O)OC(CC(C)C)C(=C)C + hydrogen atom ([H])	4.272
C-H	C=C(C)C(C[C](C)C)OC(C)=O + hydrogen atom ([H])	4.219
C-C	C=[C]C + CC(=O)O[CH]CC(C)C	4.194
C-C	C=C(C)C(CC(C)C)O[C]=O + methyl radical ([CH3])	4.042
C-C	[CH2]C(OC(C)=O)C(=C)C + isopropyl radical (C[CH]C)	3.868
C-H	[CH2]C(=C)C(CC(C)C)OC(C)=O + hydrogen atom ([H])	3.855
C-C	C=C(C)C(C[CH]C)OC(C)=O + methyl radical ([CH3])	3.832
C-H	C=C(C)[C](CC(C)C)OC(C)=O + hydrogen atom ([H])	3.748
C-O	C=C(C)[CH]CC(C)C + CC([O])=O	3.334
C-C	C=C(C)[CH]OC(C)=O + [CH2]C(C)C	3.291

C=C(C)C(C[N+](=O)[O-])OC(C)=O:

bond	radicals formed	bond dissociation enthalpy (eV)
C-H	[CH]=C(C)C(C[N+](=O)[O-])OC(C)=O + hydrogen atom ([H])	4.877
C-C	C=[C]C(C[N+](=O)[O-])OC(C)=O + methyl radical ([CH3])	4.388
C-O	C=C(C)C([O])C[N+](=O)[O-] + acetyl radical (C[C]=O)	4.369
C-H	C=C(C)C([CH][N+](=O)[O-])OC(C)=O + hydrogen atom ([H])	4.290
C-H	[CH2]C(=O)OC(C[N+](=O)[O-])C(=C)C + hydrogen atom ([H])	4.286
C-C	C=[C]C + CC(=O)O[CH]C[N+](=O)[O-]	4.171
C-C	C=C(C)C(C[N+](=O)[O-])O[C]=O + methyl radical ([CH3])	4.114
C-H	[CH2]C(=C)C(C[N+](=O)[O-])OC(C)=O + hydrogen atom ([H])	3.871
C-H	C=C(C)[C](C[N+](=O)[O-])OC(C)=O + hydrogen atom ([H])	3.748
C-O	C=C(C)[CH]C[N+](=O)[O-] + CC([O])=O	3.282
C-C	C=C(C)[CH]OC(C)=O + [CH2][N+](=O)[O-]	3.249
C-N	[CH2]C(OC(C)=O)C(=C)C + O=[N+][O-]	2.655

C=C(C)CC(C)OC(C)=O:

bond	radicals formed	bond dissociation enthalpy (eV)
C-H	[CH]=C(C)CC(C)OC(C)=O + hydrogen atom ([H])	4.867
C-H	[CH2]C(CC(=C)C)OC(C)=O + hydrogen atom ([H])	4.468
C-O	C=C(C)CC(C)[O] + acetyl radical (C[C]=O)	4.401
C-C	C=[C]CC(C)OC(C)=O + methyl radical ([CH3])	4.345
C-C	C=[C]C + [CH2]C(C)OC(C)=O	4.340
C-H	C=C(C)C[C](C)OC(C)=O + hydrogen atom ([H])	4.327
C-H	[CH2]C(=O)OC(C)CC(=C)C + hydrogen atom ([H])	4.323
C-C	C=C(C)CC(C)O[C]=O + methyl radical ([CH3])	4.093
C-O	C=C(C)C[CH]C + CC([O])=O	3.947
C-C	C=C(C)C[CH]OC(C)=O + methyl radical ([CH3])	3.933
C-H	C=C(C)[CH]C(C)OC(C)=O + hydrogen atom ([H])	3.866
C-H	[CH2]C(=C)CC(C)OC(C)=O + hydrogen atom ([H])	3.851
C-C	[CH2]C(=C)C + C[CH]OC(C)=O	3.319

C=C(C)CC(NC(C)=O)OC(C)=O:

bond	radicals formed	bond dissociation enthalpy (eV)
C-H	[CH]=C(C)CC(NC(C)=O)OC(C)=O + hydrogen atom ([H])	4.815
N-H	C=C(C)CC([N]C(C)=O)OC(C)=O + hydrogen atom ([H])	4.685
C-C	C=[C]C + [CH2]C(NC(C)=O)OC(C)=O	4.300
C-C	C=[C]CC(NC(C)=O)OC(C)=O + methyl radical ([CH3])	4.292
C-H	[CH2]C(=O)OC(CC(=C)C)NC(C)=O + hydrogen atom ([H])	4.270
C-O	C=C(C)CC([O])NC(C)=O + acetyl radical (C[C]=O)	4.223
C-N	C=C(C)C[CH]OC(C)=O + CC([NH])=O	4.212
C-H	[CH2]C(=O)NC(CC(=C)C)OC(C)=O + hydrogen atom ([H])	4.205
C-H	C=C(C)C[C](NC(C)=O)OC(C)=O + hydrogen atom ([H])	4.188
C-N	C=C(C)CC([NH])OC(C)=O + acetyl radical (C[C]=O)	4.126
C-C	C=C(C)CC(NC(C)=O)O[C]=O + methyl radical ([CH3])	4.045
C-H	[CH2]C(=C)CC(NC(C)=O)OC(C)=O + hydrogen atom ([H])	3.820
C-C	C=C(C)CC(N[C]=O)OC(C)=O + methyl radical ([CH3])	3.810
C-H	C=C(C)[CH]C(NC(C)=O)OC(C)=O + hydrogen atom ([H])	3.790
C-O	C=C(C)C[CH]NC(C)=O + CC([O])=O	3.642
C-C	[CH2]C(=C)C + CC(=O)N[CH]OC(C)=O	3.231

C=C(C)CC(OC(C)=O)C1CO1:

bond	radicals formed	bond dissociation enthalpy (eV)
C-H	[CH]=C(C)CC(OC(C)=O)C1CO1 + hydrogen atom ([H])	4.865
C-H	C=C(C)CC(OC(C)=O)[C]1CO1 + hydrogen atom ([H])	4.492
C-H	C=C(C)CC(OC(C)=O)C1[CH]O1 + hydrogen atom ([H])	4.484
C-O	C=C(C)CC([O])C1CO1 + acetyl radical (C[C]=O)	4.333
C-C	C=[C]CC(OC(C)=O)C1CO1 + methyl radical ([CH3])	4.327
C-C	C=[C]C + [CH2]C(OC(C)=O)C1CO1	4.313
C-H	[CH2]C(=O)OC(CC(=C)C)C1CO1 + hydrogen atom ([H])	4.274
C-H	C=C(C)C[C](OC(C)=O)C1CO1 + hydrogen atom ([H])	4.182
C-C	C=C(C)C[CH]OC(C)=O + [CH]1CO1	4.117
C-C	C=C(C)CC(O[C]=O)C1CO1 + methyl radical ([CH3])	4.092
C-H	C=C(C)[CH]C(OC(C)=O)C1CO1 + hydrogen atom ([H])	3.843
C-H	[CH2]C(=C)CC(OC(C)=O)C1CO1 + hydrogen atom ([H])	3.815
C-O	C=C(C)C[CH]C1CO1 + CC([O])=O	3.777
C-C	[CH2]C(=C)C + CC(=O)O[CH]C1CO1	3.222

C=C(C)CC(OC(C)=O)c1ccco1:

bond	radicals formed	bond dissociation enthalpy (eV)
C-H	C=C(C)CC(OC(C)=O)c1[c]cco1 + hydrogen atom ([H])	5.210
C-H	C=C(C)CC(OC(C)=O)c1c[c]co1 + hydrogen atom ([H])	5.203
C-H	C=C(C)CC(OC(C)=O)c1cc[c]o1 + hydrogen atom ([H])	5.192
C-H	[CH]=C(C)CC(OC(C)=O)c1ccco1 + hydrogen atom ([H])	4.866
C-C	C=C(C)C[CH]OC(C)=O + [c]1ccco1	4.789
C-O	C=C(C)CC([O])c1ccco1 + acetyl radical (C[C]=O)	4.421
C-C	C=[C]C + [CH2]C(OC(C)=O)c1ccco1	4.362
C-C	C=[C]CC(OC(C)=O)c1ccco1 + methyl radical ([CH3])	4.342
C-H	[CH2]C(=O)OC(CC(=C)C)c1ccco1 + hydrogen atom ([H])	4.294
C-C	C=C(C)CC(O[C]=O)c1ccco1 + methyl radical ([CH3])	4.091
C-H	C=C(C)[CH]C(OC(C)=O)c1ccco1 + hydrogen atom ([H])	3.868
C-H	[CH2]C(=C)CC(OC(C)=O)c1ccco1 + hydrogen atom ([H])	3.844
C-H	C=C(C)C[C](OC(C)=O)c1ccco1 + hydrogen atom ([H])	3.804
C-O	C=C(C)C[CH]c1ccco1 + CC([O])=O	3.200
C-C	[CH2]C(=C)C + CC(=O)O[CH]c1ccco1	2.798

C=CC(CC(=O)OC)OC(C)=O:

bond	radicals formed	bond dissociation enthalpy (eV)
C-H	[CH]=CC(CC(=O)OC)OC(C)=O + hydrogen atom ([H])	4.841
C-H	C=[C]C(CC(=O)OC)OC(C)=O + hydrogen atom ([H])	4.757
C-O	C=CC(C[C]=O)OC(C)=O + methoxy radical (C[O])	4.387
C-O	C=CC([O])CC(=O)OC + acetyl radical (C[C]=O)	4.370
C-C	vinyl radical ([CH]=C) + COC(=O)C[CH]OC(C)=O	4.338
C-H	[CH2]OC(=O)CC(C=C)OC(C)=O + hydrogen atom ([H])	4.327
C-H	[CH2]C(=O)OC(C=C)CC(=O)OC + hydrogen atom ([H])	4.293
C-H	C=CC([CH]C(=O)OC)OC(C)=O + hydrogen atom ([H])	4.186
C-C	[CH2]C(C=C)OC(C)=O + CO[C]=O	4.113
C-C	C=CC(CC(=O)OC)O[C]=O + methyl radical ([CH3])	4.077
C-O	C=CC(CC([O])=O)OC(C)=O + methyl radical ([CH3])	3.832
C-H	C=C[C](CC(=O)OC)OC(C)=O + hydrogen atom ([H])	3.732
C-O	C=C[CH]CC(=O)OC + CC([O])=O	3.254
C-C	C=C[CH]OC(C)=O + [CH2]C(=O)OC	3.067